## Bond strengths, calculated (isolated molecules, 298.15 K, ±0.5 kcal/mol)

### C[Si](C)(C)c1cnnnc1

| bond | radicals formed | bond dissociation enthalpy (kcal/mol) |
| --- | --- | --- |
| C-Si | [CH3] + C[Si](C)c1cnnnc1 | 94.2 |
| C-Si | C[Si](C)C + [c]1cnnnc1 | 103.3 |
| C-H | [CH2][Si](C)(C)c1cnnnc1 + [H] | 101.5 |
| C-H | C[Si](C)(C)c1[c]nnnc1 + [H] | 105.6 |

### NCCC(=O)NCCc1ccccc1

| bond | radicals formed | bond dissociation enthalpy (kcal/mol) |
| --- | --- | --- |
| C-N | [NH2] + [CH2]CC(=O)NCCc1ccccc1 | 88.5 |
| C-C | [CH2]N + [CH2]C(=O)NCCc1ccccc1 | 82.1 |
| C-C | [CH2]CN + O=[C]NCCc1ccccc1 | 91.5 |
| C-N | NCC[C]=O + [NH]CCc1ccccc1 | 100.1 |
| C-N | [NH]C(=O)CCN + [CH2]Cc1ccccc1 | 99.6 |
| C-C | [CH2]NC(=O)CCN + [CH2]c1ccccc1 | 72.6 |
| C-C | [CH2]CNC(=O)CCN + [c]1ccccc1 | 105.6 |
| N-H | [NH]CCC(=O)NCCc1ccccc1 + [H] | 100.0 |
| C-H | N[CH]CC(=O)NCCc1ccccc1 + [H] | 92.1 |
| C-H | NC[CH]C(=O)NCCc1ccccc1 + [H] | 95.8 |
| N-H | NCCC(=O)[N]CCc1ccccc1 + [H] | 109.7 |
| C-H | NCCC(=O)N[CH]Cc1ccccc1 + [H] | 95.8 |
| C-H | NCCC(=O)NC[CH]c1ccccc1 + [H] | 93.0 |
| C-H | NCCC(=O)NCCc1[c]cccc1 + [H] | 112.2 |
| C-H | NCCC(=O)NCCc1c[c]ccc1 + [H] | 112.5 |
| C-H | NCCC(=O)NCCc1cc[c]cc1 + [H] | 112.8 |

### C1CC(CSCC2CC2)C1

| bond | radicals formed | bond dissociation enthalpy (kcal/mol) |
| --- | --- | --- |
| C-C | [CH]1CCC1 + [CH2]SCC1CC1 | 83.6 |
| C-S | [CH2]C1CCC1 + [S]CC1CC1 | 73.3 |
| C-S | [S]CC1CCC1 + [CH2]C1CC1 | 71.1 |
| C-C | [CH2]SCC1CCC1 + [CH]1CC1 | 91.1 |
| C-H | [CH]1CC(CSCC2CC2)C1 + [H] | 99.9 |
| C-H | [CH]1CCC1CSCC1CC1 + [H] | 100.9 |
| C-H | C1C[C](CSCC2CC2)C1 + [H] | 97.4 |
| C-H | [CH](SCC1CC1)C1CCC1 + [H] | 92.8 |
| C-H | [CH](SCC1CCC1)C1CC1 + [H] | 91.7 |
| C-H | C1CC(CSC[C]2CC2)C1 + [H] | 107.3 |
| C-H | [CH]1CC1CSCC1CCC1 + [H] | 108.8 |